# Enthalpies of homolysis, computed (isolated molecules, 298.15 K, ±2 kJ/mol)

## C=CCC(O)OC

bond,radicals formed,enthalpy of homolysis (kJ/mol)
C-H,[CH]=CCC(O)OC + [H],465
C-H,C=[C]CC(O)OC + [H],455
O-H,C=CCC([O])OC + [H],448
C-C,[CH]=C + [CH2]C(O)OC,430
C-O,C=CC[CH]OC + [OH],420
C-H,C=CC[C](O)OC + [H],409
C-H,[CH2]OC(O)CC=C + [H],406
C-O,C=CC[CH]O + C[O],379
C-H,C=C[CH]C(O)OC + [H],370
C-O,C=CCC([O])O + [CH3],356
C-C,[CH2]C=C + CO[CH]O,317

## N#Cc1ccnc(C2CC2)n1

bond,radicals formed,enthalpy of homolysis (kJ/mol)
C-C,[C]#N + [c]1ccnc(C2CC2)n1,517
C-H,N#Cc1[c]cnc(C2CC2)n1 + [H],486
C-C,N#Cc1ccn[c]n1 + [CH]1CC1,483
C-H,N#Cc1ccnc(C2[CH]C2)n1 + [H],457
C-H,N#Cc1c[c]nc(C2CC2)n1 + [H],447
C-H,N#Cc1ccnc([C]2CC2)n1 + [H],432

## C[Si](C)(C)c1cccc(P(C)(C)=O)c1

bond,radicals formed,enthalpy of homolysis (kJ/mol)
C-H,C[Si](C)(C)c1c[c]cc(P(C)(C)=O)c1 + [H],469
C-H,C[Si](C)(C)c1cc[c]c(P(C)(C)=O)c1 + [H],465
C-H,C[Si](C)(C)c1[c]ccc(P(C)(C)=O)c1 + [H],464
C-H,C[Si](C)(C)c1[c]c(P(C)(C)=O)ccc1 + [H],458
C-Si,C[Si](C)C + CP(C)(=O)c1c[c]ccc1,433
C-H,[CH2]P(C)(=O)c1cccc([Si](C)(C)C)c1 + [H],430
C-H,[CH2][Si](C)(C)c1cccc(P(C)(C)=O)c1 + [H],424
C-P,C[Si](C)(C)c1c[c]ccc1 + C[P](C)=O,406
C-Si,[CH3] + C[Si](C)c1cccc(P(C)(C)=O)c1,383
C-P,C[P](=O)c1cccc([Si](C)(C)C)c1 + [CH3],357